A relaxed molecule, calculated positions (Å). Atoms in the order of the SMILES, hydrogens last

## N#CC(=O)CCC(=O)CCl

16
N#CC(=O)CCC(=O)CCl
N -0.848 -3.570 -2.390
C -0.485 -2.575 -1.924
C -0.008 -1.330 -1.286
O 0.291 -0.381 -1.966
C 0.076 -1.372 0.214
C 0.530 -0.040 0.772
C -0.503 1.035 0.516
O -1.658 0.773 0.278
C -0.055 2.482 0.515
Cl 1.167 2.824 1.763
H 0.759 -2.179 0.487
H -0.909 -1.650 0.592
H 0.678 -0.108 1.851
H 1.484 0.269 0.348
H 0.394 2.702 -0.451
H -0.912 3.124 0.682

Double bonds: C3=O4, C7=O8
Triple bond: N1#C2